**Tautomeric equilibria (calculated, gas phase, 298.15 K, from a machine-learned potential, ±0.02 eV)**

{"tautomer_a": "CC(C)c1c[nH]c(C(C)C)n1", "tautomer_b": "CC(C)=C1NC=C(C(C)C)N1", "delta_h_a_to_b_ev": 1.206, "delta_g_a_to_b_ev": 1.136}
{"tautomer_a": "CC(C)c1c[nH]c(C(C)C)n1", "tautomer_b": "CC(C)c1cnc(C(C)C)[nH]1", "delta_h_a_to_b_ev": 0.060, "delta_g_a_to_b_ev": 0.052}
{"tautomer_a": "NCCC=Cc1cccc(S)c1", "tautomer_b": "NCCC=CC1=CC=CC(=S)C1", "delta_h_a_to_b_ev": 0.947, "delta_g_a_to_b_ev": 0.955}